Enthalpies of homolysis (calculated, gas phase, 298.15 K, from a machine-learned potential, ±0.02 eV):

CC(=O)NC1CCCC(OS(=O)(=O)O)C1

bond  radicals formed                                        enthalpy of homolysis (eV)
C-C   methyl radical, [CH3] + O=[C]NC1CCCC(OS(=O)(=O)O)C1    4.031
C-N   acetyl radical, C[C]=O + [NH]C1CCCC(OS(=O)(=O)O)C1     4.523
C-N   CC([NH])=O + O=S(=O)(O)OC1C[CH]CCC1                    4.491
C-O   CC(=O)NC1C[CH]CCC1 + [O]S(=O)(=O)O                     4.348
O-S   CC(=O)NC1CCCC([O])C1 + O=[S](=O)O                      4.068
O-S   CC(=O)NC1CCCC(O[S](=O)=O)C1 + hydroxyl radical, [OH]   4.346
C-H   [CH2]C(=O)NC1CCCC(OS(=O)(=O)O)C1 + hydrogen atom, [H]  4.277
N-H   CC(=O)[N]C1CCCC(OS(=O)(=O)O)C1 + hydrogen atom, [H]    4.796
C-H   CC(=O)N[C]1CCCC(OS(=O)(=O)O)C1 + hydrogen atom, [H]    4.123
C-H   CC(=O)NC1[CH]CCC(OS(=O)(=O)O)C1 + hydrogen atom, [H]   4.375
C-H   CC(=O)NC1C[CH]CC(OS(=O)(=O)O)C1 + hydrogen atom, [H]   4.318
C-H   CC(=O)NC1CC[CH]C(OS(=O)(=O)O)C1 + hydrogen atom, [H]   4.366
C-H   CC(=O)NC1CCC[C](OS(=O)(=O)O)C1 + hydrogen atom, [H]    4.336
O-H   CC(=O)NC1CCCC(OS([O])(=O)=O)C1 + hydrogen atom, [H]    5.059
C-H   CC(=O)NC1[CH]C(OS(=O)(=O)O)CCC1 + hydrogen atom, [H]   4.348

CC=CC(=O)CC(C)C

bond  radicals formed                             enthalpy of homolysis (eV)
C-C   methyl radical, [CH3] + [CH]=CC(=O)CC(C)C   4.420
C-C   [CH]=CC + CC(C)C[C]=O                       4.187
C-C   CC=C[C]=O + [CH2]C(C)C                      3.609
C-C   [CH2]C(=O)C=CC + isopropyl radical, C[CH]C  3.560
C-C   C[CH]CC(=O)C=CC + methyl radical, [CH3]     3.834
C-H   [CH2]C=CC(=O)CC(C)C + hydrogen atom, [H]    3.676
C-H   C[C]=CC(=O)CC(C)C + hydrogen atom, [H]      4.651
C-H   CC=[C]C(=O)CC(C)C + hydrogen atom, [H]      4.762
C-H   CC=CC(=O)[CH]C(C)C + hydrogen atom, [H]     3.969
C-H   CC=CC(=O)C[C](C)C + hydrogen atom, [H]      4.191
C-H   [CH2]C(C)CC(=O)C=CC + hydrogen atom, [H]    4.409

CC(C)(C)C1CC(CN)OC1=O

bond  radicals formed                                    enthalpy of homolysis (eV)
C-C   methyl radical, [CH3] + C[C](C)C1CC(CN)OC1=O       3.784
C-C   tert-butyl radical, C[C](C)C + NCC1C[CH]C(=O)O1    3.519
C-C   CC(C)(C)C1C[CH]OC1=O + [CH2]N                      3.619
C-N   [CH2]C1CC(C(C)(C)C)C(=O)O1 + amino radical, [NH2]  3.816
C-H   [CH2]C(C)(C)C1CC(CN)OC1=O + hydrogen atom, [H]     4.447
C-H   CC(C)(C)[C]1CC(CN)OC1=O + hydrogen atom, [H]       3.956
C-H   CC(C)(C)C1[CH]C(CN)OC1=O + hydrogen atom, [H]      4.297
C-H   CC(C)(C)C1C[C](CN)OC1=O + hydrogen atom, [H]       4.211
C-H   CC(C)(C)C1CC([CH]N)OC1=O + hydrogen atom, [H]      3.995
N-H   CC(C)(C)C1CC(C[NH])OC1=O + hydrogen atom, [H]      4.382